**Conformers, calculated (isolated molecules, atoms numbered as in the SMILES, hydrogens last, ±0.1 kcal/mol)**

CN[C@@H]1CO[C@@]2(N(O)/C=N/OC)COCC[C@@H]12

conformer  shape                                                                                                                                                                                         relative energy (kcal/mol)
1          C1-N2-C3-C4 -174°; O5-C6-N7-O8 -171°; C6-N7-O8-H25 -132°; C6-N7-C9-N10 138°; C9-N10-O11-C12 179°; O5 on C6 axial; N7 on C6 equatorial; C3 on C17 equatorial; hydrogen bond O8-H···N10 1.92 Å  0.00
2          C1-N2-C3-C4 -177°; O5-C6-N7-O8 57°; C6-N7-O8-H25 -66°; C6-N7-C9-N10 23°; C9-N10-O11-C12 179°; O5 on C6 axial; N7 on C6 equatorial; C3 on C17 equatorial                                       2.70
3          C1-N2-C3-C4 -77°; O5-C6-N7-O8 -171°; C6-N7-O8-H25 -134°; C6-N7-C9-N10 140°; C9-N10-O11-C12 -176°; O5 on C6 axial; N7 on C6 equatorial; C3 on C17 equatorial; hydrogen bond O8-H···N10 1.92 Å  3.62
4          C1-N2-C3-C4 -70°; O5-C6-N7-O8 55°; C6-N7-O8-H25 -62°; C6-N7-C9-N10 19°; C9-N10-O11-C12 -180°; O5 on C6 axial; N7 on C6 equatorial; C3 on C17 equatorial                                       3.73
5          C1-N2-C3-C4 -178°; O5-C6-N7-O8 57°; C6-N7-O8-H25 133°; C6-N7-C9-N10 -137°; C9-N10-O11-C12 175°; O5 on C6 axial; N7 on C6 equatorial; C3 on C17 equatorial; hydrogen bond O8-H···N10 1.92 Å    4.34

CN[C@@H]1CO[C@@]2(N(O)/C=N/OC)COCC[C@H]12

conformer  shape                                                                                                                                                                                      relative energy (kcal/mol)
1          C1-N2-C3-C4 -68°; O5-C6-N7-O8 -166°; C6-N7-O8-H25 -73°; C6-N7-C9-N10 137°; C9-N10-O11-C12 -177°; O5 on C6 equatorial; N7 on C6 axial; C3 on C17 equatorial                                 0.00
2          C1-N2-C3-C4 -77°; O5-C6-N7-O8 -38°; C6-N7-O8-H25 -72°; C6-N7-C9-N10 140°; C9-N10-O11-C12 -169°; O5 on C6 equatorial; N7 on C6 axial; C3 on C17 equatorial; hydrogen bond O8-H···N2 1.82 Å  2.07
3          C1-N2-C3-C4 -79°; O5-C6-N7-O8 -164°; C6-N7-O8-H25 -88°; C6-N7-C9-N10 138°; C9-N10-O11-C12 -173°; O5 on C6 equatorial; N7 on C6 axial; C3 on C17 equatorial                                 3.70

CN[C@@H]1CO[C@@]2(N(O)/C=N\OC)COCC[C@H]12

conformer  shape                                                                                                                                                                                                                        relative energy (kcal/mol)
1          C1-N2-C3-C4 -67°; O5-C6-N7-O8 -74°; C6-N7-O8-H25 -167°; C6-N7-C9-N10 -179°; C9-N10-O11-C12 179°; O5 on C6 equatorial; N7 on C6 axial; C3 on C17 equatorial; hydrogen bond N2-H···O8 2.04 Å; hydrogen bond O8-H···O11 1.82 Å  0.00
2          C1-N2-C3-C4 -69°; O5-C6-N7-O8 179°; C6-N7-O8-H25 176°; C6-N7-C9-N10 173°; C9-N10-O11-C12 -179°; hydrogen bond O8-H···O11 1.80 Å                                                                                              0.52
3          C1-N2-C3-C4 -163°; O5-C6-N7-O8 180°; C6-N7-O8-H25 179°; C6-N7-C9-N10 172°; C9-N10-O11-C12 -179°; hydrogen bond O8-H···O11 1.77 Å                                                                                             0.87
4          C1-N2-C3-C4 -164°; O5-C6-N7-O8 -71°; C6-N7-O8-H25 -171°; C6-N7-C9-N10 -178°; C9-N10-O11-C12 177°; hydrogen bond N2-H···O8 2.08 Å; hydrogen bond O8-H···O11 1.83 Å                                                            1.85
5          C1-N2-C3-C4 -68°; O5-C6-N7-O8 -133°; C6-N7-O8-H25 80°; C6-N7-C9-N10 -35°; C9-N10-O11-C12 178°; hydrogen bond O8-H···N2 1.83 Å                                                                                                1.96

C=Cc1cc(C(N)=O)ccn1

conformer  shape                                                    relative energy (kcal/mol)
1          C1-C2-C3-C4 -180°; C4-C5-C6-N7 160°; C5-C6-N7-H16 -172°  0.00
2          C1-C2-C3-C4 180°; C4-C5-C6-N7 21°; C5-C6-N7-H16 20°      0.09
3          C1-C2-C3-C4 -11°; C4-C5-C6-N7 -23°; C5-C6-N7-H16 -20°    0.75